**Geometry (computed, isolated molecules, Å, at the energy minimum)**

29
C9H17N3
C 2.0850 -1.2428 -1.4931
H -2.3769 1.1215 -1.8230
H -1.9346 -0.2664 0.0999
C 0.5063 -1.5621 0.3465
N 1.1378 -0.1290 -1.3625
C -0.0743 -0.7124 -0.7953
H 0.0392 0.6348 2.8310
H -2.4730 1.5361 1.6939
H 2.5909 -2.1992 0.4189
C -1.0709 0.2979 -0.2692
H 3.1078 -0.8699 -1.4767
H -1.3576 2.9153 1.7590
C 0.8810 -0.7111 1.5613
H -0.5721 -1.3892 -1.5092
C -0.5353 1.0672 0.9251
N -0.2339 0.1336 1.9947
H -3.0277 2.6051 -0.2745
H -0.2092 -2.3241 0.6553
H 1.7614 -0.1082 1.2983
H -0.7628 1.8332 -1.7661
C -1.6625 2.0514 1.1681
C 1.7676 -2.1641 -0.2942
H 1.1626 -1.3741 2.3803
H 1.9440 -1.7944 -2.4292
H 0.9655 0.3148 -2.2537
H 0.3594 1.6203 0.6037
N -2.0323 2.4685 -0.2012
H 1.5877 -3.1823 -0.6339
C -1.5732 1.4295 -1.1542
SMILES: C1C[C@H]2CN[C@@H]3CNC[C@H]3[C@H]2N1

23
C11H10ClF
H -3.4869 2.9855 1.3828
H -1.2699 1.0834 -0.8717
C 1.8618 -1.4248 0.1022
H 0.1390 -0.1304 1.5627
H -0.2285 -0.1498 -2.2358
F -2.5340 2.1259 3.3520
H 2.0254 -1.4420 1.1718
C 2.5143 -2.1029 -2.0963
H -0.6467 1.6821 2.8518
C 0.7897 -0.6911 -0.4132
C 1.4511 -1.3901 -2.6403
C -2.8593 2.4495 0.6889
H -1.8016 0.3360 2.8333
C -1.0598 0.8918 0.1739
H 1.2983 -1.3882 -3.7092
C -0.0739 0.0424 0.5135
H 3.5549 -2.6877 -0.3189
C 2.7265 -2.1279 -0.7264
C 0.5981 -0.6929 -1.8005
C -1.6610 1.3875 2.5779
H -3.0175 2.5995 -0.3700
C -1.9029 1.6141 1.1160
Cl 3.5827 -2.9698 -3.1443
SMILES: C=C(/C=C/c1ccc(Cl)cc1)CF

28
C11H11BrFNO3
H 1.7913 -0.2769 -1.0794
N -0.0886 2.1187 -2.5794
C -0.8187 2.9450 -1.9235
C 0.1131 1.7934 -0.3648
H 1.1019 0.6090 1.0443
H -0.6907 0.6776 2.7765
C 0.8270 -3.2097 0.7607
H -1.7764 -0.1240 0.0299
C -1.5243 -0.3371 1.0696
H 0.7607 2.2421 1.5958
C 1.4400 0.2508 -1.9631
C 0.5277 1.3595 -1.5758
H 2.3061 0.6548 -2.4930
C -0.9255 0.9037 1.7362
H -1.6685 1.7020 1.7384
H -0.0801 -2.0574 -0.9595
C -0.6000 -1.4972 1.0696
O -0.2213 -1.9712 2.3123
O -0.7685 2.8372 -0.5836
H -2.4528 -0.6031 1.5782
H 0.3742 -0.2272 -3.5035
Br -1.9218 4.2610 -2.6094
C 0.3476 1.3965 1.0435
H 1.4543 -3.9652 0.3268
C 0.0152 -2.2175 0.1017
F 1.0873 -3.5730 3.1497
C 0.6209 -2.9848 2.0720
O 0.7701 -0.7068 -2.7704
SMILES: OCc1nc(Br)oc1CCCc1ccc(F)o1

17
C4H6N4O3
H -3.2815 0.3320 -1.6410
N 0.8663 1.8457 -0.4513
H 2.7762 -1.5237 1.9594
C -0.7863 0.4890 -0.9531
O 0.2975 -1.3083 1.0681
N 0.1440 2.3568 -1.3666
O -1.5557 -0.5710 -0.9154
H 1.7538 -0.7598 3.1935
N -0.9048 1.5424 -1.7145
O 1.8851 0.2640 1.3906
C 2.4701 -0.5784 2.3977
H 3.3254 -0.0253 2.7643
N 0.3019 0.6298 -0.1487
C -2.6492 -0.5263 -1.8501
H -2.2662 -0.4583 -2.8645
H -3.1863 -1.4538 -1.6971
C 0.8097 -0.2550 0.8284
SMILES: COC(=O)n1nnnc1OC

24
C6H13NO3Si
H -0.0021 -3.5823 3.2699
C -0.2224 -1.4316 0.8986
H 2.2516 1.2854 -1.3871
C -0.4064 -0.2189 -2.0258
H -2.1902 -0.6412 0.7759
H -0.2913 0.6486 -2.6651
H -1.7828 -1.7775 -0.5148
H 0.5744 -0.6674 -1.8589
H -0.5606 3.3909 -0.4149
H 0.9011 -2.0433 3.1873
C -1.4098 -0.9488 0.0860
O -1.1695 1.4763 1.0417
H -1.0414 -0.9342 -2.5459
H 1.2250 -3.3167 1.9984
N -1.0431 0.1467 -0.7739
C -0.2025 2.4742 -0.8807
H 2.2075 3.6823 -1.3174
C -0.8440 1.3422 -0.1279
O 0.9106 -1.0543 0.7509
H -0.4679 2.5001 -1.9362
H 2.0334 2.4194 0.7298
O -0.6024 -2.3500 1.7922
C 0.4587 -2.8533 2.6141
Si 1.6742 2.4534 -0.6963
SMILES: COC(=O)CN(C)C(=O)C[SiH3]

19
C4H10N2O2Si
C -0.3050 -0.4018 -0.7322
H 0.7622 0.4028 -2.3438
H 2.0756 1.9335 -0.6935
H -0.8319 -2.6806 0.6486
N 0.0026 -0.7648 0.5287
H -1.2872 2.4254 -0.1530
O 0.7828 -1.4907 3.0063
O -1.2243 -0.9039 -1.3649
N 1.7174 1.0079 -0.5048
H -1.5670 2.0599 -2.5300
H -0.7440 -2.7915 3.1582
H -1.8183 -1.4252 1.3477
C 0.5364 0.7132 -1.3182
H 0.2695 3.3973 -1.7088
H 2.4651 0.3553 -0.7002
C -0.7795 -1.7469 1.2157
Si -0.5959 2.2278 -1.4403
H 0.7423 -0.2823 1.0160
C -0.2007 -2.0354 2.5686
SMILES: N[C@H]([SiH3])C(=O)NCC=O